## Deprotonation enthalpies (computed, gas phase, 298.15 K, from a machine-learned potential, ±0.02 eV)

### CC(=O)NN1CC(C(C)=O)CC1=O

| ion formed | atom | deprotonation enthalpy (eV) |
| --- | --- | --- |
| CC(=O)[N-]N1CC(C(C)=O)CC1=O | N | 14.620 |
| CC(=O)NN1C[C-](C(C)=O)CC1=O | C | 15.194 |
| CC(=O)NN1CC(C(C)=O)[CH-]C1=O | C | 15.302 |
| [CH2-]C(=O)C1CC(=O)N(NC(C)=O)C1 | C | 15.316 |
| [CH2-]C(=O)NN1CC(C(C)=O)CC1=O | C | 15.720 |

### CC(=O)NN1CC(C(F)(F)F)CC1=O

| ion formed | atom | deprotonation enthalpy (eV) |
| --- | --- | --- |
| CC(=O)[N-]N1CC(C(F)(F)F)CC1=O | N | 14.721 |
| CC(=O)NN1CC(C(F)(F)F)[CH-]C1=O | C | 15.254 |
| [CH2-]C(=O)NN1CC(C(F)(F)F)CC1=O | C | 15.668 |

### CC(=O)NN1CC(C(N)=O)CC1=O

| ion formed | atom | deprotonation enthalpy (eV) |
| --- | --- | --- |
| CC(=O)[N-]N1CC(C(N)=O)CC1=O | N | 14.424 |
| CC(=O)NN1CC(C([NH-])=O)CC1=O | N | 15.049 |
| [CH2-]C(=O)NN1CC(C(N)=O)CC1=O | C | 15.282 |
| CC(=O)NN1CC(C(N)=O)[CH-]C1=O | C | 15.326 |
| CC(=O)NN1C[C-](C(N)=O)CC1=O | C | 15.636 |

### CC(=O)NN1CC(C2CC2)CC1=O

| ion formed | atom | deprotonation enthalpy (eV) |
| --- | --- | --- |
| CC(=O)[N-]N1CC(C2CC2)CC1=O | N | 14.947 |
| CC(=O)NN1CC(C2CC2)[CH-]C1=O | C | 15.647 |
| [CH2-]C(=O)NN1CC(C2CC2)CC1=O | C | 15.876 |

### CC(=O)NN1CC(C=O)CC1=O

| ion formed | atom | deprotonation enthalpy (eV) |
| --- | --- | --- |
| CC(=O)[N-]N1CC(C=O)CC1=O | N | 14.736 |
| CC(=O)NN1C[C-](C=O)CC1=O | C | 15.097 |
| CC(=O)NN1CC(C=O)[CH-]C1=O | C | 15.206 |
| [CH2-]C(=O)NN1CC(C=O)CC1=O | C | 15.664 |

### CC(=O)NN1CC(CO)CC1=O

| ion formed | atom | deprotonation enthalpy (eV) |
| --- | --- | --- |
| CC(=O)[N-]N1CC(CO)CC1=O | N | 14.683 |
| [CH2-]C(=O)NN1CC(CO)CC1=O | C | 15.496 |
| CC(=O)NN1CC(C[O-])CC1=O | O | 15.581 |
| CC(=O)NN1CC(CO)[CH-]C1=O | C | 15.710 |

### CC(=O)NN1CC(Cl)CC1=O

| ion formed | atom | deprotonation enthalpy (eV) |
| --- | --- | --- |
| CC(=O)[N-]N1CC(Cl)CC1=O | N | 14.771 |
| [CH2-]C(=O)NN1CC(Cl)CC1=O | C | 15.747 |

### CC(=O)NN1CC(N(C)C)CC1=O

| ion formed | atom | deprotonation enthalpy (eV) |
| --- | --- | --- |
| CC(=O)[N-]N1CC(N(C)C)CC1=O | N | 14.947 |
| CC(=O)NN1CC(N(C)C)[CH-]C1=O | C | 15.614 |
| [CH2-]C(=O)NN1CC(N(C)C)CC1=O | C | 15.856 |

### CC(=O)NN1CC(O)CC1=O

| ion formed | atom | deprotonation enthalpy (eV) |
| --- | --- | --- |
| CC(=O)[N-]N1CC(O)CC1=O | N | 14.608 |
| CC(=O)NN1CC(O)[CH-]C1=O | C | 15.271 |
| [CH2-]C(=O)NN1CC(O)CC1=O | C | 15.443 |
| CC(=O)NN1CC([O-])CC1=O | O | 15.459 |

### CC(=O)NN1CC(S)CC1=O

| ion formed | atom | deprotonation enthalpy (eV) |
| --- | --- | --- |
| CC(=O)NN1CC([S-])CC1=O | S | 14.602 |
| CC(=O)[N-]N1CC(S)CC1=O | N | 14.702 |
| CC(=O)NN1CC(S)[CH-]C1=O | C | 15.262 |
| [CH2-]C(=O)NN1CC(S)CC1=O | C | 15.573 |

### CC(=O)NN1CC([N+](=O)[O-])CC1=O

| ion formed | atom | deprotonation enthalpy (eV) |
| --- | --- | --- |
| CC(=O)[N-]N1CC([N+](=O)[O-])CC1=O | N | 14.617 |
| CC(=O)NN1C[C-]([N+](=O)[O-])CC1=O | C | 14.729 |
| CC(=O)NN1CC([N+](=O)[O-])[CH-]C1=O | C | 14.922 |
| [CH2-]C(=O)NN1CC([N+](=O)[O-])CC1=O | C | 15.617 |

### CC(=O)NN1CC(c2ccccc2)CC1=O

| ion formed | atom | deprotonation enthalpy (eV) |
| --- | --- | --- |
| CC(=O)[N-]N1CC(c2ccccc2)CC1=O | N | 14.821 |
| CC(=O)NN1CC(c2ccccc2)[CH-]C1=O | C | 15.521 |
| [CH2-]C(=O)NN1CC(c2ccccc2)CC1=O | C | 15.718 |